Molecules relaxed and distorted: calculated positions (Å); atoms in the order of the SMILES, hydrogens last

**CC[C@H]1CC[C@H]1C(=O)OC**

1.110 eV higher:
atom x y z
C1 2.180 0.361 -1.849
C2 1.230 0.518 -0.670
C3 -0.207 0.286 -1.082
C4 -0.644 -1.133 -1.510
C5 -1.908 -0.741 -0.902
C6 -1.342 0.260 -0.003
C7 -0.805 -0.157 1.333
O8 -0.626 -1.292 1.699
O9 -0.490 0.914 2.085
C10 0.102 0.596 3.348
H11 2.111 -0.641 -2.273
H12 3.214 0.529 -1.551
H13 1.939 1.075 -2.639
H14 1.499 -0.197 0.112
H15 1.331 1.516 -0.236
H16 -0.494 1.008 -1.850
H17 -0.674 -1.352 -2.576
H18 -0.048 -1.891 -1.001
H19 -2.759 -0.540 -1.454
H20 -2.369 -1.725 -0.183
H21 -1.906 1.182 0.109
H22 -0.565 -0.033 3.930
H23 1.044 0.073 3.202
H24 0.263 1.547 3.842

Relaxed:
atom x y z
C1 2.180 0.361 -1.849
C2 1.230 0.518 -0.670
C3 -0.207 0.286 -1.082
C4 -0.644 -1.133 -1.510
C5 -1.985 -0.905 -0.783
C6 -1.342 0.260 -0.003
C7 -0.805 -0.157 1.333
O8 -0.626 -1.292 1.699
O9 -0.490 0.914 2.085
C10 0.102 0.596 3.348
H11 2.111 -0.641 -2.273
H12 3.214 0.529 -1.551
H13 1.939 1.075 -2.639
H14 1.499 -0.197 0.112
H15 1.331 1.516 -0.236
H16 -0.494 1.008 -1.850
H17 -0.674 -1.352 -2.576
H18 -0.048 -1.891 -1.001
H19 -2.759 -0.540 -1.454
H20 -2.369 -1.725 -0.183
H21 -1.906 1.182 0.109
H22 -0.565 -0.033 3.930
H23 1.044 0.073 3.202
H24 0.263 1.547 3.842

**C=C(CC(C)=O)C1CC1**

Relaxed:
atom x y z
C1 2.037 -0.362 -0.025
C2 0.745 -0.682 0.086
C3 -0.028 -1.256 -1.077
C4 -1.194 -0.358 -1.456
C5 -0.846 0.931 -2.155
O6 -2.338 -0.668 -1.210
C7 -0.062 -0.483 1.316
C8 -0.645 0.884 1.601
C9 0.426 0.313 2.486
H10 2.563 -0.497 -0.960
H11 2.600 0.026 0.811
H12 -0.443 -2.227 -0.810
H13 0.635 -1.372 -1.936
H14 -1.707 1.592 -2.166
H15 -0.552 0.706 -3.182
H16 0.004 1.412 -1.673
H17 -0.728 -1.306 1.544
H18 -0.355 1.683 0.935
H19 -1.657 0.935 1.972
H20 1.407 0.758 2.431
H21 0.140 -0.029 3.468

8.064 eV higher:
atom x y z
C1 2.082 -0.542 -0.021
C2 0.921 -0.710 0.162
C3 -0.079 -1.214 -1.145
C4 -1.260 -0.352 -1.412
C5 -0.873 0.843 -2.330
O6 -2.397 -0.539 -1.186
C7 -0.299 -0.556 1.370
C8 -0.640 0.822 1.562
C9 0.251 0.445 2.504
H10 2.591 -0.543 -0.999
H11 2.581 0.171 0.831
H12 -0.280 -2.213 -0.832
H13 0.837 -1.217 -1.856
H14 -1.676 1.693 -2.079
H15 -0.502 0.668 -3.042
H16 -0.135 1.375 -1.643
H17 -0.741 -1.416 1.588
H18 -0.473 1.865 0.864
H19 -1.612 0.876 2.114
H20 1.439 0.707 2.411
H21 0.079 0.020 3.610

**CC(=O)NC[C@H](N)[SiH3]**

0.997 eV higher:
atom x y z
C1 1.001 -0.725 -2.782
C2 1.015 0.337 -1.763
O3 1.280 1.542 -1.942
N4 0.762 -0.121 -0.469
C5 0.685 0.720 0.601
C6 -0.337 0.361 1.657
N7 -0.130 -1.091 2.073
Si8 -2.101 0.536 0.885
H9 2.055 -1.148 -3.002
H10 0.659 -0.283 -3.741
H11 0.362 -1.697 -2.520
H12 0.520 -1.091 -0.302
H13 1.754 0.684 1.151
H14 0.636 1.781 0.333
H15 -0.342 1.044 2.511
H16 0.604 -1.118 2.668
H17 -0.916 -1.422 2.661
H18 -2.232 -0.488 -0.184
H19 -3.088 0.234 1.850
H20 -2.239 1.892 0.412

Relaxed:
atom x y z
C1 1.041 -0.746 -2.805
C2 1.043 0.312 -1.728
O3 1.334 1.473 -1.958
N4 0.714 -0.129 -0.487
C5 0.732 0.733 0.671
C6 -0.379 0.347 1.638
N7 -0.160 -1.048 2.058
Si8 -2.096 0.511 0.868
H9 2.062 -1.100 -2.946
H10 0.708 -0.297 -3.736
H11 0.408 -1.595 -2.556
H12 0.518 -1.102 -0.328
H13 1.700 0.666 1.183
H14 0.621 1.759 0.324
H15 -0.336 1.054 2.478
H16 0.682 -1.116 2.618
H17 -0.920 -1.383 2.636
H18 -2.299 -0.457 -0.226
H19 -3.092 0.233 1.926
H20 -2.277 1.887 0.370

**COP(=O)(OC)OCCSC**

4.274 eV higher:
atom x y z
C1 -0.178 2.492 -2.291
O2 0.671 1.575 -1.515
P3 0.489 0.229 -1.080
O4 -0.965 -0.205 -0.793
O5 0.882 -0.511 -2.430
C6 0.887 -1.965 -2.534
O7 1.565 -0.243 -0.084
C8 1.070 0.152 1.310
C9 0.462 -1.156 1.885
S10 -0.317 -0.972 3.701
C11 -1.765 0.314 3.279
H12 -1.182 2.267 -1.901
H13 0.024 3.491 -2.218
H14 -0.133 2.078 -3.250
H15 1.324 -2.495 -1.819
H16 1.174 -2.058 -3.666
H17 -0.259 -2.168 -2.542
H18 0.294 0.957 1.189
H19 1.801 0.368 1.863
H20 -0.583 -1.459 1.328
H21 1.025 -1.987 2.052
H22 -2.314 -0.401 2.469
H23 -2.268 0.465 4.245
H24 -1.461 1.059 2.644

Relaxed:
atom x y z
C1 -0.229 2.418 -2.284
O2 0.676 1.708 -1.425
P3 0.399 0.185 -1.164
O4 -0.995 -0.162 -0.896
O5 1.041 -0.505 -2.421
C6 0.795 -1.903 -2.622
O7 1.415 -0.160 -0.017
C8 1.011 0.101 1.345
C9 0.316 -1.110 1.930
S10 -0.240 -0.796 3.616
C11 -1.731 0.154 3.265
H12 -1.253 2.268 -1.953
H13 0.044 3.465 -2.216
H14 -0.114 2.073 -3.309
H15 1.298 -2.483 -1.852
H16 1.206 -2.149 -3.595
H17 -0.274 -2.101 -2.599
H18 0.361 0.975 1.372
H19 1.924 0.328 1.890
H20 -0.537 -1.386 1.312
H21 1.005 -1.952 1.976
H22 -2.419 -0.434 2.662
H23 -2.193 0.376 4.224
H24 -1.505 1.089 2.759

**CS/C=C/C=C/C=C\c1ccncc1**

Relaxed:
atom x y z
C1 -4.388 -2.360 0.695
S2 -4.086 -3.436 -0.708
C3 -2.558 -2.855 -1.282
C4 -1.803 -1.855 -0.787
C5 -0.545 -1.476 -1.383
C6 0.237 -0.477 -0.917
C7 1.473 -0.096 -1.559
C8 2.347 0.847 -1.149
C9 2.278 1.634 0.087
C10 2.659 2.978 0.081
C11 2.594 3.714 1.255
N12 2.196 3.213 2.429
C13 1.857 1.921 2.437
C14 1.881 1.102 1.316
H15 -5.348 -2.661 1.107
H16 -3.616 -2.484 1.451
H17 -4.441 -1.320 0.379
H18 -2.218 -3.405 -2.152
H19 -2.126 -1.295 0.081
H20 -0.220 -2.034 -2.256
H21 -0.090 0.082 -0.049
H22 1.689 -0.596 -2.497
H23 3.178 1.081 -1.804
H24 2.992 3.447 -0.834
H25 2.876 4.759 1.257
H26 1.555 1.516 3.395
H27 1.626 0.056 1.408

0.154 eV higher:
atom x y z
C1 -4.388 -2.360 0.695
S2 -4.086 -3.436 -0.708
C3 -2.558 -2.855 -1.282
C4 -1.803 -1.855 -0.787
C5 -0.545 -1.476 -1.383
C6 0.237 -0.477 -0.917
C7 1.473 -0.096 -1.559
C8 2.347 0.847 -1.149
C9 2.278 1.634 0.087
C10 2.659 2.978 0.081
C11 2.594 3.714 1.255
N12 2.196 3.213 2.429
C13 1.857 1.921 2.437
C14 1.881 1.102 1.316
H15 -5.348 -2.661 1.107
H16 -3.616 -2.484 1.451
H17 -4.441 -1.320 0.379
H18 -2.218 -3.405 -2.152
H19 -2.126 -1.295 0.081
H20 -0.220 -2.034 -2.256
H21 -0.090 0.082 -0.049
H22 1.689 -0.596 -2.497
H23 3.111 1.062 -1.752
H24 2.992 3.447 -0.834
H25 2.876 4.759 1.257
H26 1.555 1.516 3.395
H27 1.626 0.056 1.408

**CC(C)[C@H](O)/C=C/C(=O)[C@H]1CO1**

1.495 eV higher:
atom x y z
C1 -0.401 0.581 2.591
C2 -1.593 0.114 1.745
C3 -2.750 0.968 2.083
C4 -1.335 0.172 0.277
O5 -2.543 -0.303 -0.454
C6 -0.207 -0.706 -0.114
C7 0.893 -0.332 -0.774
C8 1.939 -1.320 -1.137
O9 2.020 -2.420 -0.824
C10 3.106 -0.814 -2.116
C11 2.767 -0.092 -3.299
O12 3.130 0.620 -2.209
H13 -0.040 1.565 2.195
H14 -0.620 0.671 3.582
H15 0.412 -0.133 2.351
H16 -1.865 -0.893 2.011
H17 -3.699 0.814 1.522
H18 -2.531 2.113 1.830
H19 -3.063 1.043 3.042
H20 -1.074 1.179 -0.065
H21 -2.302 -0.295 -1.359
H22 -0.270 -1.735 0.134
H23 0.944 0.726 -1.131
H24 3.966 -1.358 -1.899
H25 3.351 -0.166 -4.174
H26 1.669 0.095 -3.553

Relaxed:
atom x y z
C1 -0.375 0.558 2.507
C2 -1.614 0.145 1.722
C3 -2.790 1.055 2.049
C4 -1.334 0.155 0.223
O5 -2.521 -0.300 -0.427
C6 -0.192 -0.734 -0.148
C7 0.886 -0.324 -0.823
C8 1.980 -1.268 -1.154
O9 2.024 -2.410 -0.742
C10 3.061 -0.779 -2.065
C11 2.699 -0.089 -3.310
O12 3.215 0.635 -2.202
H13 -0.057 1.562 2.219
H14 -0.594 0.574 3.574
H15 0.461 -0.119 2.342
H16 -1.879 -0.885 1.983
H17 -3.678 0.774 1.488
H18 -2.544 2.091 1.808
H19 -3.021 1.006 3.114
H20 -1.109 1.185 -0.084
H21 -2.349 -0.332 -1.370
H22 -0.267 -1.778 0.143
H23 1.000 0.708 -1.132
H24 3.980 -1.350 -2.026
H25 3.364 -0.171 -4.160
H26 1.654 0.088 -3.529